## Calculated electron affinities of radicals (gas phase, 298.15 K, ±0.5 kcal/mol)

radical: anion | electron affinity (kcal/mol)
[CH2]C(=O)OCC=Cc1ccccc1: [CH2-]C(=O)OCC=Cc1ccccc1 | 42.4
CC(C)(C)C=CC[S]: CC(C)(C)C=CC[S-] | 48.7
[CH2]C(=O)OCC=CS(C)(=O)=O: [CH2-]C(=O)OCC=CS(C)(=O)=O | 54.9
[CH2]S(=O)(=O)C=CCOC(C)=O: [CH2-]S(=O)(=O)C=CCOC(C)=O | 55.8